Computed enthalpies of isomers (gas phase, 298.15 K)

C10H12ClF2N (±0.03 eV)

{"isomer": "Nc1ccc([C@@H](Cl)CCC(F)F)cc1", "relative_enthalpy_ev": 0.000}
{"isomer": "NC[C@@H](CC(F)F)c1ccc(Cl)cc1", "relative_enthalpy_ev": 0.271}

C14H18O2 (±0.011 eV)

{"isomer": "COC(=O)[C@@H]1CC[C@H](c2ccc(C)cc2)C1", "relative_enthalpy_ev": 0.000}
{"isomer": "COC(=O)[C@@H]1CC[C@@H](c2ccc(C)cc2)C1", "relative_enthalpy_ev": 0.028}

C14H20N2O2 (±0.012 eV)

{"isomer": "O=C(O)[C@@H]1CCCC[C@@H](CCc2ncccn2)C1", "relative_enthalpy_ev": 0.000}
{"isomer": "O=C(O)[C@@H]1CCCC[C@H](CCc2ncccn2)C1", "relative_enthalpy_ev": 0.015}

C2H6FNO2 (±0.013 eV)

{"isomer": "NCC(O)(O)F", "relative_enthalpy_ev": 0.000}
{"isomer": "NC(O)(O)CF", "relative_enthalpy_ev": 0.398}

C7H9F3O3S (±0.03 eV)

{"isomer": "C=C[C@@H](OC(=O)CSC)OC(F)(F)F", "relative_enthalpy_ev": 0.000}
{"isomer": "C=C[C@@H](OC(=O)COC(F)(F)F)SC", "relative_enthalpy_ev": 0.210}
{"isomer": "C=C[C@@H](OC(=O)C[S@@](C)=O)C(F)(F)F", "relative_enthalpy_ev": 0.651}
{"isomer": "CS(=O)(=O)[C@@H]1C[C@H]1/C=C\\OC(F)(F)F", "relative_enthalpy_ev": 1.206}
{"isomer": "CS(=O)(=O)/C=C/[C@@H]1C[C@@H]1OC(F)(F)F", "relative_enthalpy_ev": 1.346}
{"isomer": "C=C(CO/C=C/[S@@](C)=O)OC(F)(F)F", "relative_enthalpy_ev": 2.032}

C10H14O2S (±0.02 eV)

{"isomer": "CCCC(=O)C[C@@H](O)c1cccs1", "relative_enthalpy_ev": 0.000}
{"isomer": "CC(=O)C[C@@H](CO)Cc1cccs1", "relative_enthalpy_ev": 0.051}
{"isomer": "Cc1ccc(COC[S@@](C)=O)cc1", "relative_enthalpy_ev": 0.990}
{"isomer": "C=CC[C@@H](C=C)S/C=C\\CC(=O)O", "relative_enthalpy_ev": 1.059}